Calculated vibrations (gas phase, harmonic)

**NCC(=O)Cc1ccccc1, C9H11NO**

Harmonic vibrations (cm^-1): 28, 42, 64, 107, 174, 219, 254, 311, 401, 410, 474, 477, 599, 626, 638, 712, 761, 795, 809, 862, 912, 928, 938, 959, 991, 1008, 1019, 1051, 1077, 1113, 1160, 1172, 1175, 1201, 1219, 1239, 1300, 1335, 1365, 1378, 1402, 1464, 1480, 1489, 1532, 1633, 1652, 1679, 1775, 3024, 3057, 3077, 3120, 3172, 3179, 3189, 3198, 3210, 3505, 3581
Zero-point energy: 5.004 eV
Entropy at 298.15 K (vibrations below 60 cm^-1 counted as 60): 428.3 J/(mol K)
Rotational constants (GHz): 2.150, 0.635, 0.604

**OB(O)N(CC(F)(F)[C@@H](O)c1ccc[nH]1)c1nnno1, C8H10BF2N5O4**

Harmonic vibrations (cm^-1): 22, 55, 72, 80, 96, 111, 141, 152, 181, 194, 218, 230, 257, 302, 338, 353, 361, 385, 399, 414, 483, 513, 521, 534, 544, 594, 606, 629, 638, 649, 663, 669, 719, 721, 735, 782, 801, 827, 827, 880, 885, 898, 970, 989, 1022, 1038, 1050, 1056, 1103, 1115, 1124, 1131, 1148, 1151, 1176, 1221, 1248, 1264, 1285, 1325, 1332, 1359, 1388, 1432, 1442, 1446, 1463, 1463, 1471, 1484, 1505, 1512, 1612, 1620, 3049, 3096, 3166, 3252, 3263, 3278, 3635, 3683, 3722, 3862
Zero-point energy: 5.854 eV
Entropy at 298.15 K (vibrations below 60 cm^-1 counted as 60): 553.1 J/(mol K)
Rotational constants (GHz): 0.450, 0.354, 0.304